Reaction enthalpies from bond strengths, calculated (isolated molecules, 298.15 K, bond dissociation enthalpies in kJ/mol, machine-learned potential, ±3 kJ/mol)

COOC(=O)Cc1ccc(C#N)cc1 + hydrogen chloride (Cl) -> COOC(=O)CCl + benzonitrile (N#Cc1ccccc1)
Broken: C-C in COOC(=O)Cc1ccc(C#N)cc1 414.7, Cl-H in hydrogen chloride (Cl) 431.1
Formed: C-Cl in COOC(=O)CCl 316.9, C-H in benzonitrile (N#Cc1ccccc1) 473.4
ΔH = 845.8 - 790.3 = 55.5 kJ/mol

CC(=O)OCC1CC1 + chlorine (ClCl) -> O=C(CCl)OCC1CC1 + hydrogen chloride (Cl)
Broken: C-H in CC(=O)OCC1CC1 412.2, Cl-Cl in chlorine (ClCl) 242.0
Formed: C-Cl in O=C(CCl)OCC1CC1 319.8, H-Cl in hydrogen chloride (Cl) 431.1
ΔH = 654.2 - 750.9 = -96.7 kJ/mol

COC(=O)CC=Cc1cccc(F)c1 + water (O) -> COC(=O)CO + C=Cc1cccc(F)c1
Broken: C-C in COC(=O)CC=Cc1cccc(F)c1 405.9, O-H in water (O) 496.4
Formed: C-O in COC(=O)CO 380.3, C-H in C=Cc1cccc(F)c1 464.4
ΔH = 902.3 - 844.7 = 57.6 kJ/mol